# Calculated bond lengths and angles (gas phase, atoms numbered as in the SMILES, hydrogens last)

## CC/N=C(\CCO)OC

bond	length (Å)
C1-C2	1.516
C2-N3	1.456
N3=C4	1.265
C4-C5	1.506
C5-C6	1.520
C6-O7	1.414
C4-O8	1.357
O8-C9	1.428

angle	value (degrees)
C1-C2-N3	109.9
C2-N3-C4	117.9
N3-C4-C5	127.4
N3-C4-O8	120.2
C5-C4-O8	112.4
C4-C5-C6	115.2
C5-C6-O7	112.7
C4-O8-C9	115.4

## CC/N=C(\CCOC)OC

bond	length (Å)
C1-C2	1.520
C2-N3	1.451
N3=C4	1.263
C4-C5	1.505
C5-C6	1.517
C6-O7	1.411
O7-C8	1.408
C4-O9	1.358
O9-C10	1.424

angle	value (degrees)
C1-C2-N3	109.6
C2-N3-C4	121.1
N3-C4-C5	130.9
N3-C4-O9	120.2
C5-C4-O9	108.9
C4-C5-C6	111.6
C5-C6-O7	108.3
C6-O7-C8	111.5
C4-O9-C10	115.5

## CC/N=C(/CCl)OC

bond	length (Å)
C1-C2	1.522
C2-N3	1.458
N3=C4	1.266
C4-C5	1.498
C5-Cl6	1.791
C4-O7	1.358
O7-C8	1.425

angle	value (degrees)
C1-C2-N3	110.3
C2-N3-C4	118.0
N3-C4-C5	118.5
N3-C4-O7	122.2
C5-C4-O7	119.3
C4-C5-Cl6	110.8
C4-O7-C8	118.9

## CC/N=C(\CCl)OC

bond	length (Å)
C1-C2	1.520
C2-N3	1.452
N3=C4	1.263
C4-C5	1.504
C5-Cl6	1.786
C4-O7	1.349
O7-C8	1.426

angle	value (degrees)
C1-C2-N3	109.6
C2-N3-C4	120.4
N3-C4-C5	128.9
N3-C4-O7	121.5
C5-C4-O7	109.6
C4-C5-Cl6	110.6
C4-O7-C8	115.3

## CC/N=C(\COC(C)=O)OC

bond	length (Å)
C1-C2	1.520
C2-N3	1.453
N3=C4	1.264
C4-C5	1.507
C5-O6	1.434
O6-C7	1.350
C7-C8	1.498
C7=O9	1.203
C4-O10	1.349
O10-C11	1.426

angle	value (degrees)
C1-C2-N3	110.2
C2-N3-C4	119.8
N3-C4-C5	128.5
N3-C4-O10	121.4
C5-C4-O10	110.1
C4-C5-O6	107.2
C5-O6-C7	114.4
O6-C7-C8	110.8
O6-C7-O9	123.1
C8-C7-O9	126.1
C4-O10-C11	115.2

## CC/N=C(/CP(C)C)OC

bond	length (Å)
C1-C2	1.516
C2-N3	1.459
N3=C4	1.268
C4-C5	1.498
C5-P6	1.860
P6-C7	1.832
P6-C8	1.836
C4-O9	1.362
O9-C10	1.423

angle	value (degrees)
C1-C2-N3	109.7
C2-N3-C4	117.6
N3-C4-C5	120.0
N3-C4-O9	120.3
C5-C4-O9	119.6
C4-C5-P6	111.8
C5-P6-C7	98.9
C5-P6-C8	97.7
C7-P6-C8	99.6
C4-O9-C10	119.5